Computed positions (Å), relaxed positions (Å), forces (meV/Å, ±9) and work on the way back, half of force times distance (meV), distorted molecules. Atoms in the order of the SMILES, hydrogens last

NCC[C@@H](CCO)C(=O)O

23
positions, relaxed positions, forces, work
N 2.099 -0.659 0.997 2.122 -0.646 1.123 507 857 1020 76
C 1.451 0.666 1.368 1.380 0.570 1.497 -3727 -5693 6539 827
C -0.107 0.489 1.235 -0.122 0.393 1.282 -309 -4571 5562 352
C -0.619 0.796 -0.050 -0.608 0.833 -0.100 -424 3368 -3904 158
C 0.083 0.212 -1.390 0.102 0.216 -1.316 880 469 3017 121
C -0.062 -1.262 -1.582 -0.164 -1.261 -1.565 -4489 -1315 609 233
O 0.188 -2.194 -0.536 0.313 -2.105 -0.537 4646 2848 1831 416
C -2.083 0.661 -0.141 -2.102 0.641 -0.203 -3392 -2056 -760 76
O -2.856 0.080 0.617 -2.816 0.165 0.640 1716 1306 -328 86
O -2.621 1.058 -1.364 -2.588 1.093 -1.382 15741 -463 -673 258
H 3.080 -0.425 1.037 3.115 -0.457 1.101 615 -227 -625 -6
H 2.064 -1.338 1.804 1.982 -1.352 1.836 -645 1232 -939 3
H 1.563 0.814 2.568 1.565 0.849 2.537 244 100 -2860 46
H 1.658 1.493 0.883 1.755 1.390 0.880 2145 3604 -2706 -78
H -0.426 -0.732 1.497 -0.399 -0.646 1.457 1229 3155 -815 169
H -0.721 0.931 2.172 -0.659 0.985 2.022 1454 -224 -2460 224
H -0.432 1.934 -0.180 -0.454 1.916 -0.178 -424 -1364 -77 17
H 1.134 0.435 -1.183 1.176 0.370 -1.209 99 73 -381 5
H -0.223 0.803 -2.239 -0.210 0.764 -2.205 -297 -153 -195 -2
H 0.348 -1.562 -2.498 0.292 -1.532 -2.524 1016 -455 -1326 -18
H -1.167 -1.501 -1.638 -1.236 -1.444 -1.658 725 798 -915 7
H 1.064 -1.710 -0.071 1.096 -1.682 -0.150 -2712 -2066 -1153 -27
H -3.416 1.122 -1.287 -3.541 0.944 -1.351 -14597 777 1536 794

Sum of the work: 3737 meV. Energy above the relaxed shape: 3866 meV

C#C[C@@H](CCC(C)=O)OC(C)=O

24
positions, relaxed positions, forces, work
C 2.712 -0.117 -2.869 2.823 -0.057 -2.906 11844 -813 -13956 891
C 2.046 -0.011 -1.998 1.999 -0.014 -2.028 -6210 379 7103 39
C 1.048 -0.006 -1.103 0.974 0.057 -0.991 -3279 3566 5471 540
C -0.443 0.273 -1.627 -0.426 0.076 -1.587 5530 -11208 1621 1183
C -1.289 0.302 -0.562 -1.513 0.242 -0.540 -10308 885 4388 1176
C -1.571 1.601 0.219 -1.478 1.596 0.144 6816 5054 -4556 475
C -2.160 1.773 1.542 -2.221 1.706 1.445 -5073 851 -3327 288
O -0.877 2.628 -0.333 -0.887 2.532 -0.348 -3572 -3993 2439 191
O 1.128 -1.189 -0.268 1.140 -1.119 -0.159 -734 1375 2704 191
C 0.986 -0.946 1.200 1.007 -0.946 1.169 1362 -4305 -1739 41
C 1.268 -2.288 1.950 1.294 -2.224 1.897 1593 -754 -5500 142
O 0.748 0.019 1.815 0.691 0.096 1.687 -569 2388 -436 136
H 3.526 -0.089 -3.737 3.557 -0.094 -3.672 -2525 -215 2612 46
H 1.250 0.944 -0.437 1.131 0.939 -0.371 -388 -1699 -635 6
H -0.427 0.890 -2.321 -0.469 0.908 -2.289 -237 6051 -5806 -33
H -0.536 -0.857 -2.154 -0.573 -0.846 -2.149 -389 2843 909 25
H -1.443 -0.472 0.202 -1.477 -0.545 0.215 1085 -468 -687 -6
H -2.597 0.119 -1.049 -2.497 0.155 -1.012 3260 544 1093 193
H -3.188 1.224 1.284 -3.203 1.237 1.372 1372 1166 1238 52
H -2.380 2.872 1.769 -2.320 2.749 1.732 789 -1924 33 141
H -1.680 1.116 2.148 -1.650 1.171 2.205 1493 -1255 2561 61
H 2.404 -2.587 1.733 2.308 -2.548 1.675 -2728 242 150 131
H 1.211 -2.066 2.917 1.173 -2.068 2.962 -460 733 3993 98
H 0.486 -3.038 1.629 0.617 -3.002 1.550 1329 558 326 84

Sum of the work: 6093 meV. Energy above the relaxed shape: 6477 meV